A relaxed molecule, calculated positions (Å). Atoms in the order of the SMILES, hydrogens last

CC(=O)[C@@H](O)C[Si](C)(C)C

C1: at (3.242, 0.981, 0.984)
C2: at (2.684, 0.682, -0.378)
O3: at (3.393, 0.412, -1.325)
C4: at (1.176, 0.702, -0.554)
O5: at (0.856, 0.402, -1.891)
C6: at (0.483, -0.270, 0.402)
Si7: at (-1.367, -0.463, 0.062)
C8: at (-2.155, -1.108, 1.632)
C9: at (-2.078, 1.210, -0.366)
C10: at (-1.663, -1.673, -1.324)
H11: at (2.675, 1.770, 1.476)
H12: at (3.166, 0.087, 1.602)
H13: at (4.286, 1.262, 0.894)
H14: at (0.844, 1.723, -0.322)
H15: at (1.706, 0.285, -2.340)
H16: at (0.609, 0.080, 1.430)
H17: at (0.964, -1.250, 0.334)
H18: at (-2.019, -0.409, 2.460)
H19: at (-1.721, -2.064, 1.928)
H20: at (-3.226, -1.259, 1.497)
H21: at (-3.158, 1.146, -0.505)
H22: at (-1.640, 1.586, -1.292)
H23: at (-1.890, 1.941, 0.423)
H24: at (-1.215, -1.308, -2.247)
H25: at (-1.221, -2.644, -1.094)
H26: at (-2.731, -1.824, -1.488)